Conformers of CC(=O)CCC(=O)Cc1ccncc1 (computed, gas phase, atoms numbered as in the SMILES, hydrogens last, ±0.004 eV):

| conformer | shape | energy above the lowest (eV) |
| --- | --- | --- |
| 1 | C1-C2-C4-C5 162°; C2-C4-C5-C6 -65°; C4-C5-C6-O7 -9°; C5-C6-C8-C9 -60°; C6-C8-C9-C10 -47° | 0.000 |
| 2 | C1-C2-C4-C5 178°; C2-C4-C5-C6 -63°; C4-C5-C6-O7 -34°; C5-C6-C8-C9 173°; C6-C8-C9-C10 71° | 0.005 |
| 3 | C1-C2-C4-C5 -149°; C2-C4-C5-C6 68°; C4-C5-C6-O7 -3°; C5-C6-C8-C9 -79°; C6-C8-C9-C10 115° | 0.005 |
| 4 | C1-C2-C4-C5 177°; C2-C4-C5-C6 -62°; C4-C5-C6-O7 -36°; C5-C6-C8-C9 178°; C6-C8-C9-C10 71° | 0.005 |
| 5 | C1-C2-C4-C5 179°; C2-C4-C5-C6 64°; C4-C5-C6-O7 37°; C5-C6-C8-C9 -176°; C6-C8-C9-C10 -71° | 0.006 |